**Calculated geometry (gas phase, Å, at the energy minimum)**

**CS(=O)(=O)[C@H]1CCN(C2CC2)C1, C8H15NO2S**

27
CS(=O)(=O)[C@H]1CCN(C2CC2)C1
O 1.8737 1.6819 -2.4181
H -0.3311 3.2385 -1.6077
N -0.2332 -0.6238 0.3096
H 2.2435 0.6070 2.0396
H -0.5314 2.4965 0.0043
S 1.5252 1.9998 -1.0621
C -1.0522 -1.7915 0.2249
H -0.5617 -2.7347 0.4664
H -2.9685 -2.4801 1.1123
C 0.9154 -0.6515 -0.5871
H -2.1800 -0.9551 -1.4731
H -2.3172 -2.7688 -1.3145
C -2.4929 -1.6531 0.6086
H 0.9477 1.6807 1.5639
H -0.4229 -0.1393 2.3491
C -2.1063 -1.8247 -0.8376
H -0.7509 1.5030 -1.4651
C -0.2108 2.3315 -1.0192
C 1.3769 0.6959 1.3904
H 0.8466 -1.3235 1.9911
H 0.6150 -0.5623 -1.6300
H 1.4894 -1.5846 -0.4783
H -2.8133 -0.6698 0.9168
C 1.7643 0.5207 -0.0930
C 0.3486 -0.4101 1.6310
O 2.1959 3.0725 -0.3840
H 2.8303 0.3451 -0.2380

Rotational constants (GHz): 1.657, 0.516, 0.468

**CS(=O)(=O)[C@H]1CCN(CN)C1, C6H14N2O2S**

25
CS(=O)(=O)[C@H]1CCN(CN)C1
H 1.9609 -0.1689 1.2334
H -1.4440 2.1752 -1.8138
H -0.7210 0.6885 2.3714
S 1.3382 -1.9028 -0.7610
H -2.6435 1.1158 -1.4860
H -1.2734 2.7390 0.5216
N -0.5369 0.8324 0.2648
C 0.2621 -1.3534 0.5501
H -0.0454 -2.3044 0.9851
C 1.8216 -0.4405 -1.6272
H -1.1582 -0.7483 -1.0111
C 0.0554 0.8070 1.5985
N -2.1808 1.9518 -1.1589
H 2.3893 0.2097 -0.9697
O 2.5087 -2.4670 -0.1519
H -2.4662 1.4705 0.8272
C -0.9346 -0.5502 0.0359
H 1.0538 -0.9002 2.5387
H -1.8258 -0.8118 0.6294
H 0.5936 1.7323 1.7974
H 0.9394 0.0662 -2.0048
H 2.4470 -0.7974 -2.4427
O 0.5449 -2.6951 -1.6580
C -1.6424 1.7773 0.1655
C 0.9574 -0.4259 1.5661

Rotational constants (GHz): 1.758, 0.640, 0.555

**CS(=O)(=O)[C@H]1CCN(CO)C1, C6H13NO3S**

24
CS(=O)(=O)[C@H]1CCN(CO)C1
H -1.9580 1.5101 -0.1889
H 0.0558 2.5413 -0.9377
C -2.1731 -1.0784 0.5222
H 1.4238 -1.0063 -1.9240
H -2.7210 -0.3508 2.2543
O 3.1424 0.9904 -0.9606
C -0.0942 0.0669 1.0957
H 1.2788 -1.9300 -0.4005
H -1.7609 0.5612 -1.6732
C 0.0939 1.4561 -0.9002
N -1.0151 -0.3724 0.0574
C 1.9240 -1.3036 -1.0080
C 0.8813 0.9644 0.3318
H -1.8404 -1.9801 1.0394
H -0.5937 0.6724 1.8645
H 0.3920 -0.7763 1.5869
H 0.5702 1.1212 -1.8194
H 1.2549 1.7792 0.9519
C -1.2905 0.8284 -0.7283
S 2.4000 0.1274 -0.0869
O -3.0486 -0.3262 1.3543
H 2.8602 -1.8103 -1.2321
O 2.9870 -0.3231 1.1438
H -2.7686 -1.3616 -0.3424

Rotational constants (GHz): 2.091, 0.577, 0.538

**CS(=O)(=O)N1CC[C@H](C(N)=O)C1, C6H12N2O3S**

24
CS(=O)(=O)N1CC[C@H](C(N)=O)C1
H 1.8214 1.5404 -1.3221
N 1.3797 1.2271 2.6980
H -0.8120 -2.6401 0.0254
H 1.0919 -1.2561 -0.3600
C 1.6406 0.8304 -0.5161
C 0.6063 0.6518 1.7437
H 0.6797 2.4613 0.5856
C 0.5525 1.3917 0.4208
O 0.0365 -0.4105 1.9211
H -2.0479 -1.5153 0.6418
C -0.7483 1.0877 -0.3254
H 1.4869 0.7558 3.5773
C 1.0002 -0.4321 -1.0728
H -2.5189 -2.8522 -0.4531
H -1.0834 1.9456 -0.9047
O -0.9539 -1.9379 -2.6469
O -2.7385 -0.3975 -1.8358
S -1.5228 -1.1167 -1.6265
H 2.5814 0.6342 -0.0051
H -1.5428 0.8009 0.3617
N -0.3951 -0.0129 -1.2375
C -1.7453 -2.1321 -0.1986
H 1.8198 2.1151 2.5586
H 1.4121 -0.7387 -2.0293

Rotational constants (GHz): 1.736, 0.554, 0.514